**Bonds broken and formed, computed (gas phase, 298.15 K, bond dissociation enthalpies in kcal/mol, from a machine-learned potential, ±0.6 kcal/mol)**

O=C(C=C(O)Br)Cc1ccco1 + chloromethane, CCl → methane, C + O=C(C=C(O)Br)Cc1occc1Cl; broken H-C in O=C(C=C(O)Br)Cc1ccco1 120.1, C-Cl in chloromethane, CCl 83.6; formed H-C in methane, C 104.7, C-Cl in O=C(C=C(O)Br)Cc1occc1Cl 89.7; ΔH 203.7 - 194.4 = 9.3 kcal/mol

O=C(C=C(O)C1CC1)CCl + water, O → O=C(O)CCl + C=C(O)C1CC1; broken C-C in O=C(C=C(O)C1CC1)CCl 111.4, O-H in water, O 118.6; formed C-O in O=C(O)CCl 107.3, C-H in C=C(O)C1CC1 113.1; ΔH 230.0 - 220.4 = 9.6 kcal/mol

O=C(C=C(O)CCO)CCCl + hydrogen bromide, Br → O=C(Br)CCCl + C=C(O)CCO; broken C-C in O=C(C=C(O)CCO)CCCl 109.9, Br-H in hydrogen bromide, Br 87.2; formed C-Br in O=C(Br)CCCl 69.1, C-H in C=C(O)CCO 113.7; ΔH 197.1 - 182.8 = 14.3 kcal/mol

O=C(C=C(O)Cc1ccccc1)Cc1cccs1 + hydrogen bromide, Br → bromobenzene, Brc1ccccc1 + CC(O)=CC(=O)Cc1cccs1; broken C-C in O=C(C=C(O)Cc1ccccc1)Cc1cccs1 92.2, Br-H in hydrogen bromide, Br 87.2; formed C-Br in bromobenzene, Brc1ccccc1 82.1, C-H in CC(O)=CC(=O)Cc1cccs1 90.9; ΔH 179.4 - 173.0 = 6.4 kcal/mol